A distorted molecule: computed positions (Å), displacements from the relaxed shape (Å), forces (eV/Å, ±0.009) and work on the way back, half of force times distance (eV); atoms in the order of the SMILES, hydrogens last

**N#Cc1ccc(C[C@@](N)(C#N)B(O)O)cc1**

atom	x (Å)	y (Å)	z (Å)	dx (Å)	dy (Å)	dz (Å)	Fx (eV/Å)	Fy (eV/Å)	Fz (eV/Å)	work (eV)
N1	-3.07	-2.88	3.81	-0.03	-0.02	0.02	4.77	6.60	-6.57	0.20
C2	-2.44	-2.04	2.99	0.01	0.09	-0.12	-7.45	-10.26	10.29	1.12
C3	-1.69	-1.24	2.29	0.03	-0.01	0.02	3.35	5.84	-5.95	0.04
C4	-2.44	-0.38	1.26	-0.04	0.06	-0.08	7.95	-2.65	2.73	0.35
C5	-1.70	0.38	0.43	-0.01	-0.05	-0.10	3.80	-1.33	3.00	0.14
C6	-0.22	0.48	0.63	0.08	-0.05	0.00	-3.93	0.42	-3.73	0.17
C7	0.43	1.42	-0.35	-0.04	-0.04	-0.09	0.57	2.59	3.18	0.21
C8	1.01	0.93	-1.63	0.08	0.12	-0.04	-7.58	-9.50	3.24	0.94
N9	-0.25	0.48	-2.49	-0.01	0.03	-0.10	5.01	-3.26	7.85	0.47
C10	1.79	1.73	-2.19	-0.02	-0.05	0.08	7.44	8.87	-6.45	0.55
N11	2.49	2.49	-2.76	-0.05	-0.03	0.02	-0.99	-1.44	1.18	-0.06
B12	1.91	-0.53	-1.32	0.14	0.00	-0.05	-7.46	-2.96	-0.02	0.52
O13	1.02	-1.78	-1.22	-0.12	-0.06	0.08	2.72	3.11	-0.62	0.28
O14	3.13	-0.58	-0.91	0.05	-0.07	0.02	2.27	1.06	0.24	-0.02
C15	0.46	-0.33	1.45	0.10	-0.07	-0.11	-3.87	-0.03	0.82	0.24
C16	-0.26	-1.10	2.34	0.07	0.04	-0.04	-2.91	-1.46	0.56	0.14
H17	-3.38	-0.42	1.34	0.10	0.10	0.08	-6.68	-0.10	0.03	0.34
H18	-2.25	1.04	-0.08	-0.03	0.00	0.11	-1.24	2.57	-2.63	0.13
H19	1.23	1.84	0.30	-0.12	0.01	0.04	0.28	-0.05	-0.67	0.03
H20	-0.20	2.37	-0.44	-0.05	0.04	0.08	0.43	-1.42	-0.52	0.06
H21	-0.82	1.14	-2.64	0.00	-0.13	-0.08	-4.96	6.38	-1.37	0.36
H22	0.06	0.09	-3.24	0.02	0.00	0.05	2.05	-2.79	-5.79	0.12
H23	0.12	-1.63	-1.53	-0.09	-0.03	-0.02	0.53	0.42	0.12	0.03
H24	3.42	0.35	-1.01	-0.08	0.00	0.03	0.80	-0.47	0.24	0.03
H25	1.44	-0.20	1.57	0.00	-0.01	-0.08	4.27	0.23	0.41	0.02
H26	0.17	-1.67	3.12	-0.02	0.08	0.02	0.82	-0.40	0.44	0.02

Sum of the work: 6.41 eV. Energy above the relaxed shape: 6.41 eV